# Calculated reaction thermochemistry (gas phase, 298.15 K, machine-learned potential, ±3 kJ/mol)

| reaction | type | ΔH (kJ/mol) | Gibbs energy of reaction (kJ/mol) | log10 K |
| --- | --- | --- | --- | --- |
| C=COC(=O)CC + Cl ⇌ CCC(=O)OCCCl | addition of hydrogen chloride to the C=C bond | -56.5 | -11.1 | 1.9 |
| C=COC(=O)CC + O ⇌ C=CO + CCC(=O)O | hydrolysis of the C(=O)-O bond | 0.0 | -3.9 | 0.7 |
| C=COC(=O)CC + [H][H] ⇌ CCOC(=O)CC | hydrogenation of the C=C bond | -128.1 | -91.9 | 16.1 |
| C=COC(=O)CC + ClCl ⇌ C=COC(=O)C(C)Cl + Cl | chlorination of a saturated carbon | -108.1 | -104.6 | 18.3 |
| OCc1cc(Cl)cc(CO)c1 + O[N+](=O)[O-] ⇌ O=[N+]([O-])c1c(Cl)cc(CO)cc1CO + O | nitration of the aromatic ring with nitric acid | -97.0 | -90.8 | 15.9 |
| OCc1cc(Cl)cc(CO)c1 + ClCl ⇌ OCc1cc(Cl)c(Cl)c(CO)c1 + Cl | chlorination of the aromatic ring | -115.3 | -112.0 | 19.6 |
| OCc1cc(Cl)cc(CO)c1 + O[N+](=O)[O-] ⇌ O=[N+]([O-])c1c(CO)cc(Cl)cc1CO + O | nitration of the aromatic ring with nitric acid | -115.6 | -104.5 | 18.3 |
| OCc1cc(Cl)cc(CO)c1 ⇌ O=Cc1cc(Cl)cc(CO)c1 + [H][H] | loss of hydrogen from the alcohol | 60.5 | 25.5 | -4.5 |